# Electron affinities of radicals, calculated (isolated molecules, 298.15 K, machine-learned potential, ±0.6 kcal/mol)

radical                    anion                       electron affinity (kcal/mol)
Cc1ccc(C2CCC=CC2CC[O])cc1  Cc1ccc(C2CCC=CC2CC[O-])cc1  46.1